Computed deprotonation enthalpies (gas phase, 298.15 K, from a machine-learned potential, ±0.5 kcal/mol):

O=C(O)C=CC(=O)CCF

{"ion_formed": "O=C([O-])C=CC(=O)CCF", "atom": "O", "deprotonation_enthalpy_kcal_per_mol": 332.0}

CS(=O)CCCCO

{"ion_formed": "CS(=O)CCCC[O-]", "atom": "O", "deprotonation_enthalpy_kcal_per_mol": 365.2}
{"ion_formed": "[CH2-]S(=O)CCCCO", "atom": "C", "deprotonation_enthalpy_kcal_per_mol": 368.2}
{"ion_formed": "CS(=O)[CH-]CCCO", "atom": "C", "deprotonation_enthalpy_kcal_per_mol": 369.0}

O=C1CC(F)CCN1CO

{"ion_formed": "O=C1[CH-]C(F)CCN1CO", "atom": "C", "deprotonation_enthalpy_kcal_per_mol": 355.6}
{"ion_formed": "O=C1CC(F)CCN1C[O-]", "atom": "O", "deprotonation_enthalpy_kcal_per_mol": 360.3}

CS(=O)(=O)C1CC(C(=O)O)C(=O)O1

{"ion_formed": "CS(=O)(=O)C1C[C-](C(=O)O)C(=O)O1", "atom": "C", "deprotonation_enthalpy_kcal_per_mol": 324.8}
{"ion_formed": "CS(=O)(=O)C1CC(C(=O)[O-])C(=O)O1", "atom": "O", "deprotonation_enthalpy_kcal_per_mol": 326.1}
{"ion_formed": "[CH2-]S(=O)(=O)C1CC(C(=O)O)C(=O)O1", "atom": "C", "deprotonation_enthalpy_kcal_per_mol": 344.5}
{"ion_formed": "CS(=O)(=O)[C-]1CC(C(=O)O)C(=O)O1", "atom": "C", "deprotonation_enthalpy_kcal_per_mol": 350.1}

CSC(O)C=CC(=O)Cc1ccccc1

{"ion_formed": "CSC(O)C=CC(=O)[CH-]c1ccccc1", "atom": "C", "deprotonation_enthalpy_kcal_per_mol": 338.6}

O=Cc1ccc(S)cc1

{"ion_formed": "O=Cc1ccc([S-])cc1", "atom": "S", "deprotonation_enthalpy_kcal_per_mol": 327.8}

NS(=O)(=O)C1C2CCCCC2(NO)N1C(=O)COC(F)(F)F

{"ion_formed": "[NH-]S(=O)(=O)C1C2CCCCC2(NO)N1C(=O)COC(F)(F)F", "atom": "N", "deprotonation_enthalpy_kcal_per_mol": 325.5}
{"ion_formed": "NS(=O)(=O)C1C2CCCCC2(NO)N1C(=O)[CH-]OC(F)(F)F", "atom": "C", "deprotonation_enthalpy_kcal_per_mol": 344.1}
{"ion_formed": "NS(=O)(=O)[C-]1C2CCCCC2(NO)N1C(=O)COC(F)(F)F", "atom": "C", "deprotonation_enthalpy_kcal_per_mol": 347.3}

CS(=O)(=O)c1cnccc1C(N)=O

{"ion_formed": "CS(=O)(=O)c1cnccc1C([NH-])=O", "atom": "N", "deprotonation_enthalpy_kcal_per_mol": 340.9}
{"ion_formed": "[CH2-]S(=O)(=O)c1cnccc1C(N)=O", "atom": "C", "deprotonation_enthalpy_kcal_per_mol": 349.2}